Isomers of C13H19N5O3S, calculated (gas phase, 298.15 K, ±0.014 eV):

isomer: relative enthalpy (eV)
O=C(N[C@@H]1O[C@H]2CCCC[C@H]2S1)N[C@@H]1COCc2n[nH]nc21: 0.031
O=C(N[C@@H]1O[C@@H]2CCCC[C@@H]2S1)N[C@H]1COCc2n[nH]nc21: 0.030
O=C(N[C@@H]1O[C@H]2CCCC[C@@H]2S1)N[C@H]1COCc2n[nH]nc21: 0.020
O=C(N[C@@H]1O[C@H]2CCCC[C@@H]2S1)N[C@@H]1COCc2n[nH]nc21: 0.000